Calculated bond dissociation enthalpy by substituent (isolated molecules, 298.15 K, ±0.6 kcal/mol):

substituent: molecule, product, bond dissociation enthalpy (kcal/mol)
acetamido: CC(=O)NCc1cccc(C(=O)OO)c1, CC(=O)NCc1cc[c]c(C(=O)OO)c1 + [H], 114.1
acetoxy: CC(=O)OCc1cccc(C(=O)OO)c1, CC(=O)OCc1cc[c]c(C(=O)OO)c1 + [H], 114.1
tert-butyl: CC(C)(C)Cc1cccc(C(=O)OO)c1, CC(C)(C)Cc1cc[c]c(C(=O)OO)c1 + [H], 114.2
H: Cc1cccc(C(=O)OO)c1, Cc1cc[c]c(C(=O)OO)c1 + [H], 114.2
formyl: O=CCc1cccc(C(=O)OO)c1, O=CCc1cc[c]c(C(=O)OO)c1 + [H], 114.3
nitro: O=C(OO)c1cccc(C[N+](=O)[O-])c1, O=C(OO)c1[c]ccc(C[N+](=O)[O-])c1 + [H], 114.4
fluoro: O=C(OO)c1cccc(CF)c1, O=C(OO)c1[c]ccc(CF)c1 + [H], 114.4
ethynyl: C#CCc1cccc(C(=O)OO)c1, C#CCc1cc[c]c(C(=O)OO)c1 + [H], 114.9

H: CC(C)OC(=O)Cc1ccc(Cl)cc1, CC(C)O[C]=O + [CH2]c1ccc(Cl)cc1, 79.9
bromo: CC(CBr)OC(=O)Cc1ccc(Cl)cc1, CC(CBr)O[C]=O + [CH2]c1ccc(Cl)cc1, 81.1
trifluoromethyl: CC(CC(F)(F)F)OC(=O)Cc1ccc(Cl)cc1, CC(CC(F)(F)F)O[C]=O + [CH2]c1ccc(Cl)cc1, 81.1
dimethylamino: CC(CN(C)C)OC(=O)Cc1ccc(Cl)cc1, CC(CN(C)C)O[C]=O + [CH2]c1ccc(Cl)cc1, 81.6
isopropenyl: C=C(C)CC(C)OC(=O)Cc1ccc(Cl)cc1, C=C(C)CC(C)O[C]=O + [CH2]c1ccc(Cl)cc1, 81.9
acetamido: CC(=O)NCC(C)OC(=O)Cc1ccc(Cl)cc1, CC(=O)NCC(C)O[C]=O + [CH2]c1ccc(Cl)cc1, 82.2

amino: Nc1ccc2c(N)c[nH]c2c1, Nc1ccc2c(N)[c][nH]c2c1 + [H], 109.2
methoxy: COc1c[nH]c2cc(N)ccc12, COc1[c][nH]c2cc(N)ccc12 + [H], 112.3
acetamido: CC(=O)Nc1c[nH]c2cc(N)ccc12, CC(=O)Nc1[c][nH]c2cc(N)ccc12 + [H], 113.9
tert-butyl: CC(C)(C)c1c[nH]c2cc(N)ccc12, CC(C)(C)c1[c][nH]c2cc(N)ccc12 + [H], 118.7
phenyl: Nc1ccc2c(-c3ccccc3)c[nH]c2c1, Nc1ccc2c(-c3ccccc3)[c][nH]c2c1 + [H], 118.9
cyclopropyl: Nc1ccc2c(C3CC3)c[nH]c2c1, Nc1ccc2c(C3CC3)[c][nH]c2c1 + [H], 119.2
trifluoromethyl: Nc1ccc2c(C(F)(F)F)c[nH]c2c1, Nc1ccc2c(C(F)(F)F)[c][nH]c2c1 + [H], 120.8
methylsulfonyl: CS(=O)(=O)c1c[nH]c2cc(N)ccc12, CS(=O)(=O)c1[c][nH]c2cc(N)ccc12 + [H], 121.5